Calculated enthalpies of isomers (gas phase, 298.15 K, ±1.2 kJ/mol):

**C12H12F3N**

{"isomer": "FC(F)(F)c1ccc(/C=N/CC2CC2)cc1", "relative_enthalpy_kj_per_mol": 0.0}
{"isomer": "FC(F)(F)c1ccc(/C=N\\CC2CC2)cc1", "relative_enthalpy_kj_per_mol": 26.1}

**C13H13NO2S2**

{"isomer": "C=C[C@H](S/C=C/S(C)(=O)=O)c1ccc(C#N)cc1", "relative_enthalpy_kj_per_mol": 0.0}
{"isomer": "C=C[C@H](S/C=C\\S(C)(=O)=O)c1ccc(C#N)cc1", "relative_enthalpy_kj_per_mol": 7.9}

**C13H17ClN2O2**

{"isomer": "CCO[C@H]1CCO[C@H](/N=N/c2cccc(Cl)c2)C1", "relative_enthalpy_kj_per_mol": 4.9}
{"isomer": "CCO[C@H]1CCO[C@@H](/N=N/c2cccc(Cl)c2)C1", "relative_enthalpy_kj_per_mol": 0.0}

**C3H9BO5**

{"isomer": "OB(O)C[C@H](O)C(O)O", "relative_enthalpy_kj_per_mol": 0.0}
{"isomer": "OCOCOCB(O)O", "relative_enthalpy_kj_per_mol": 93.9}